**Computed geometry and vibrations (gas phase, Å, at the energy minimum)**

NN[C@@H]1C[C@@H](CS(N)(=O)=O)[C@H](C(F)F)[C@H]1O, C7H15F2N3O3S:

31
NN[C@@H]1C[C@@H](CS(N)(=O)=O)[C@H](C(F)F)[C@H]1O
H 1.97 -2.44 4.00
C 0.07 1.01 -1.75
H 2.29 -3.61 2.84
O 0.37 -3.27 1.33
C -1.07 0.01 -1.60
N -2.85 1.54 -1.90
H -3.38 2.22 -1.39
H 2.07 -1.28 0.51
N -2.19 0.69 -0.96
N 2.07 -2.64 3.02
H 1.82 -0.16 1.87
H -1.33 -0.42 -2.57
H 1.62 1.14 -2.93
O -0.22 -1.64 3.11
C 0.41 2.35 0.37
H 1.81 1.03 -0.47
H 0.23 -1.64 -1.16
H -3.49 1.01 -2.49
S 0.72 -2.18 2.18
C 1.33 -0.85 1.19
C 0.21 -0.16 0.43
H -0.31 1.98 -2.08
C -0.50 -1.02 -0.63
F 1.01 2.35 1.59
O 0.97 0.47 -2.72
H -0.53 0.18 1.16
H -1.25 -1.68 -0.21
H -2.83 -0.01 -0.60
H -0.66 2.52 0.51
F 0.93 3.41 -0.31
C 0.72 1.07 -0.35

Vibrational wavenumbers, cm⁻¹: 29, 33, 66, 70, 86, 109, 134, 153, 175, 204, 223, 248, 263, 272, 286, 304, 347, 357, 415, 421, 449, 464, 487, 516, 558, 569, 579, 634, 685, 768, 786, 840, 853, 896, 908, 936, 952, 993, 1019, 1047, 1062, 1070, 1086, 1102, 1118, 1124, 1132, 1155, 1159, 1182, 1190, 1211, 1238, 1270, 1274, 1298, 1311, 1330, 1337, 1353, 1373, 1387, 1394, 1398, 1411, 1434, 1447, 1456, 1483, 1507, 1592, 1674, 3023, 3056, 3062, 3067, 3072, 3083, 3117, 3118, 3131, 3450, 3471, 3538, 3583, 3651, 3848
Zero-point energy: 157.2 kcal/mol
Entropy at 298.15 K (vibrations below 60 cm^-1 counted as 60): 551.2 J/(mol K)
Rotational constants (GHz): 0.673, 0.297, 0.255

NN[C@@H]1C[C@H](CS(N)(=O)=O)[C@@H](C(F)F)[C@H]1O, C7H15F2N3O3S:

31
NN[C@@H]1C[C@H](CS(N)(=O)=O)[C@@H](C(F)F)[C@H]1O
H 0.98 -0.99 1.40
H -0.49 0.88 1.14
N 3.39 -0.51 -1.98
C 1.50 -0.24 -0.59
O -3.51 -1.62 2.54
C 0.55 -0.87 0.41
H 3.05 -1.50 -0.24
H -1.59 0.43 -1.55
C -0.68 2.22 -0.96
F -1.84 2.64 -0.35
H 1.97 0.76 -2.83
H 1.93 0.68 -0.18
C -2.00 -0.57 0.74
C -0.66 0.08 0.41
H 4.12 0.00 -1.50
H -0.61 2.69 -1.93
S -2.16 -1.16 2.40
H -2.82 0.14 0.60
H -2.18 -1.44 0.12
H 0.28 -0.79 -2.23
H -1.23 0.11 3.96
H 0.26 -1.86 0.05
C -0.68 0.71 -1.01
N -1.99 0.21 3.30
H -2.86 0.48 3.73
F 0.34 2.69 -0.19
H 3.82 -1.22 -2.54
N 2.52 -1.17 -1.04
O -1.05 -2.00 2.70
C 0.56 0.15 -1.72
O 1.08 1.07 -2.65

Vibrational wavenumbers, cm⁻¹: 28, 34, 68, 90, 94, 113, 147, 161, 197, 199, 221, 260, 272, 288, 318, 322, 368, 401, 426, 432, 457, 494, 525, 534, 576, 602, 632, 649, 685, 743, 778, 821, 843, 856, 910, 938, 962, 994, 1036, 1052, 1066, 1087, 1089, 1105, 1113, 1150, 1155, 1173, 1176, 1191, 1197, 1230, 1260, 1284, 1291, 1308, 1320, 1330, 1336, 1366, 1379, 1389, 1408, 1420, 1422, 1431, 1452, 1460, 1498, 1502, 1594, 1666, 2976, 2996, 3049, 3055, 3068, 3079, 3121, 3127, 3150, 3447, 3474, 3541, 3578, 3654, 3693
Zero-point energy: 157.8 kcal/mol
Entropy at 298.15 K (vibrations below 60 cm^-1 counted as 60): 540.8 J/(mol K)
Rotational constants (GHz): 0.706, 0.296, 0.234

NN[C@H]1C[C@H](Cc2cc(CO)cc3nnncc23)C1, C13H17N5O:

36
NN[C@H]1C[C@H](Cc2cc(CO)cc3nnncc23)C1
H 1.35 3.62 0.55
H 0.57 0.48 3.05
H 1.28 1.16 0.81
C 0.46 1.56 0.22
C 1.40 2.56 -1.44
H 4.28 1.34 -2.06
H -1.68 1.64 0.24
H 3.24 3.31 -1.03
C -1.08 -0.28 0.91
C -0.56 -2.47 1.90
H -2.75 -4.08 -1.03
H 1.18 3.13 -2.35
C -2.84 -2.99 -1.09
N 3.43 1.80 -2.36
H -3.88 -2.74 -0.93
H 3.68 2.50 -3.06
N 0.97 -1.35 3.83
N 2.83 2.40 -1.21
C -1.34 -3.11 0.92
O -2.54 -2.51 -2.39
N 0.79 -2.70 3.75
H 1.26 0.33 -1.53
H -0.19 3.57 -0.34
H -0.27 1.20 -1.82
H -2.35 -0.38 -0.80
C -1.98 -2.36 -0.03
C -1.84 -0.94 -0.02
C -0.42 -1.07 1.90
C 0.39 -0.58 2.94
H -1.42 -4.19 0.94
C 0.73 3.04 -0.13
C -0.88 1.20 0.84
H -0.96 1.65 1.84
N 0.07 -3.24 2.84
C 0.68 1.21 -1.27
H -1.62 -2.72 -2.58

Vibrational wavenumbers, cm⁻¹: 24, 34, 46, 55, 84, 103, 123, 153, 179, 211, 224, 256, 271, 290, 297, 323, 348, 366, 414, 429, 454, 491, 504, 536, 544, 613, 629, 670, 709, 728, 778, 807, 822, 825, 862, 875, 888, 901, 921, 934, 936, 945, 960, 977, 982, 993, 1012, 1062, 1078, 1081, 1100, 1124, 1139, 1158, 1167, 1182, 1200, 1209, 1227, 1254, 1261, 1272, 1278, 1290, 1300, 1310, 1325, 1339, 1362, 1379, 1381, 1398, 1415, 1440, 1452, 1467, 1481, 1492, 1496, 1503, 1511, 1579, 1631, 1668, 1672, 2998, 3031, 3036, 3053, 3058, 3070, 3087, 3096, 3115, 3137, 3176, 3178, 3195, 3452, 3468, 3586, 3830
Zero-point energy: 187.0 kcal/mol
Entropy at 298.15 K (vibrations below 60 cm^-1 counted as 60): 559.1 J/(mol K)
Rotational constants (GHz): 0.447, 0.246, 0.186

NN[C@@H]1C[C@@H](Cl)C[C@H](CO)C1, C7H15ClN2O:

26
NN[C@@H]1C[C@@H](Cl)C[C@H](CO)C1
N -2.42 -0.15 -0.67
H -1.32 -0.44 1.11
H -3.49 0.06 1.04
H -1.61 2.00 0.77
H 2.54 0.97 0.85
H 0.77 2.72 0.94
C 1.26 -0.62 0.13
H 1.49 -2.93 -1.29
H -3.75 1.21 -0.09
N -3.60 0.22 0.04
H 3.32 -1.21 -0.04
H -0.35 -1.82 -0.68
H -0.76 1.88 -0.77
H 1.79 1.28 -0.71
C 2.38 -1.35 -0.59
H -2.54 -1.13 -0.92
C -1.19 -0.01 0.10
C -0.83 1.46 0.24
C 1.62 0.85 0.28
H 1.16 -1.06 1.13
C 0.51 1.67 0.93
H 0.02 -0.38 -1.62
C -0.07 -0.77 -0.60
O 2.19 -2.75 -0.66
Cl 0.37 1.22 2.68
H 2.51 -0.92 -1.59

Vibrational wavenumbers, cm⁻¹: 77, 89, 102, 142, 153, 182, 252, 261, 295, 313, 341, 375, 401, 446, 474, 510, 539, 627, 708, 835, 864, 878, 881, 919, 930, 961, 977, 1058, 1071, 1087, 1101, 1122, 1137, 1162, 1173, 1181, 1224, 1240, 1275, 1290, 1300, 1310, 1313, 1339, 1367, 1384, 1394, 1398, 1409, 1421, 1426, 1477, 1482, 1501, 1511, 1516, 1682, 2950, 2996, 3004, 3011, 3030, 3045, 3060, 3085, 3095, 3096, 3108, 3429, 3518, 3571, 3853
Zero-point energy: 144.0 kcal/mol
Entropy at 298.15 K (vibrations below 60 cm^-1 counted as 60): 445.1 J/(mol K)
Rotational constants (GHz): 0.997, 0.713, 0.477

NN[C@@H]1C[C@@H](Cn2cnnn2)N[C@@H](Br)[C@@H]1F, C7H13BrFN7:

29
NN[C@@H]1C[C@@H](Cn2cnnn2)N[C@@H](Br)[C@@H]1F
C 1.25 1.24 -0.52
C 1.93 1.16 -2.97
N 1.36 1.71 -1.89
H 0.79 -1.13 1.16
H 0.15 -2.77 3.91
C -1.13 -0.95 -0.89
C -0.36 0.70 1.35
H -1.34 0.99 1.72
F -2.49 -1.22 0.99
H 1.71 0.26 -0.48
N -0.39 -1.19 2.85
N 0.81 2.89 -2.26
H 0.39 1.18 1.99
N 1.76 1.96 -4.00
H -1.30 -0.88 3.16
C -0.22 1.21 -0.08
N -0.25 -2.60 3.01
C -0.21 -0.81 1.46
H -1.16 -3.06 2.99
N -1.08 0.43 -0.96
H -1.22 0.83 -1.87
H 1.80 1.92 0.13
N 1.06 3.02 -3.52
H -1.91 -1.35 -1.53
H -1.08 -2.56 0.52
C -1.20 -1.48 0.52
Br 0.52 -1.96 -1.71
H 2.42 0.21 -2.97
H -0.59 2.23 -0.13

Vibrational wavenumbers, cm⁻¹: 10, 47, 66, 72, 97, 119, 152, 162, 188, 230, 251, 262, 300, 313, 325, 365, 415, 505, 522, 570, 593, 603, 669, 676, 729, 740, 773, 820, 829, 869, 882, 942, 959, 981, 985, 1025, 1033, 1044, 1088, 1102, 1113, 1125, 1127, 1164, 1182, 1202, 1226, 1243, 1277, 1286, 1301, 1313, 1328, 1334, 1344, 1366, 1381, 1397, 1408, 1415, 1464, 1464, 1492, 1494, 1522, 1526, 1532, 1679, 3056, 3076, 3079, 3090, 3112, 3132, 3148, 3171, 3296, 3472, 3488, 3586, 3598
Zero-point energy: 146.3 kcal/mol
Entropy at 298.15 K (vibrations below 60 cm^-1 counted as 60): 523.8 J/(mol K)
Rotational constants (GHz): 0.686, 0.278, 0.232

NN[C@@H]1C[C@@H](Cn2cnnn2)N[C@@H](Br)[C@H]1F, C7H13BrFN7:

29
NN[C@@H]1C[C@@H](Cn2cnnn2)N[C@@H](Br)[C@H]1F
C -0.59 0.46 -0.55
C -0.79 -1.76 1.00
H -0.18 -0.88 -2.10
N 2.62 0.38 -3.35
H 0.08 1.46 1.22
C -0.16 1.51 -1.56
H -1.62 0.72 -0.27
H 1.31 0.43 0.47
Br 1.75 -2.34 -0.30
F -0.69 -2.91 1.75
H 0.83 -1.03 2.12
C 2.37 1.72 -1.72
N 3.29 1.18 -2.49
H -0.60 -2.90 -0.84
H -0.17 2.50 -1.10
H -2.84 -0.31 2.57
N 1.17 1.28 -2.10
N -2.12 0.39 2.46
N -0.60 -0.86 -1.19
N 1.35 0.43 -3.13
C -0.26 -1.97 -0.40
H -0.94 -0.84 3.55
C 0.25 0.51 0.73
H 2.54 2.42 -0.92
C -0.10 -0.61 1.72
N -0.84 -0.10 2.86
H -0.84 1.52 -2.41
H -1.86 -1.54 0.88
H -2.36 1.15 3.09

Vibrational wavenumbers, cm⁻¹: 21, 45, 76, 78, 99, 107, 141, 162, 228, 233, 246, 278, 302, 320, 367, 398, 446, 466, 520, 553, 577, 631, 670, 673, 725, 730, 745, 791, 864, 876, 894, 933, 977, 985, 1008, 1034, 1044, 1064, 1073, 1110, 1121, 1131, 1158, 1171, 1195, 1204, 1215, 1252, 1276, 1285, 1299, 1312, 1316, 1331, 1344, 1351, 1374, 1400, 1404, 1419, 1427, 1466, 1478, 1481, 1506, 1527, 1540, 1680, 3032, 3050, 3060, 3082, 3086, 3117, 3139, 3152, 3287, 3467, 3495, 3544, 3578
Zero-point energy: 146.2 kcal/mol
Entropy at 298.15 K (vibrations below 60 cm^-1 counted as 60): 519.3 J/(mol K)
Rotational constants (GHz): 0.608, 0.334, 0.251